Relaxed molecules: calculated positions (Å); atoms in the order of the SMILES, hydrogens last

## CS(=O)(=O)CC(=O)/C=C/Cl

17
CS(=O)(=O)CC(=O)/C=C/Cl
C -0.631 1.582 -1.729
S -0.634 -0.146 -1.391
O 0.695 -0.651 -1.581
O -1.736 -0.747 -2.078
C -0.997 -0.246 0.356
C 0.064 0.411 1.219
O -0.024 1.601 1.459
C 1.178 -0.378 1.764
C 1.480 -1.609 1.340
Cl 2.820 -2.478 1.951
H -0.365 1.668 -2.780
H -1.627 1.978 -1.552
H 0.106 2.074 -1.101
H -1.947 0.260 0.519
H -1.116 -1.313 0.540
H 1.789 0.125 2.499
H 0.941 -2.131 0.566

Bonds of each atom but hydrogen, with their lengths:
C1: S2 1.761, H11 1.088, H12 1.086, H13 1.086
S2: C1 1.761, O3 1.434, O4 1.431, C5 1.787
O3: S2 1.434
O4: S2 1.431
C5: S2 1.787, C6 1.517, H14 1.089, H15 1.089
C6: C5 1.517, O7 1.217, C8 1.470
O7: C6 1.217
C8: C6 1.470, C9 1.337, H16 1.080
C9: C8 1.337, Cl10 1.710, H17 1.078
Cl10: C9 1.710

Double bonds: S2=O3, S2=O4, C6=O7, C8=C9

Angles: C1–S2–O3 109°, C1–S2–O4 109°, C1–S2–C5 104°, O3–S2–O4 120°, O3–S2–C5 107°, O4–S2–C5 107°, S2–C5–C6 113°, C5–C6–O7 119°, C5–C6–C8 121°, O7–C6–C8 120°, C6–C8–C9 123°, C8–C9–Cl10 122°

## O=[N+]([O-])c1ccc(COCC2CC2)cc1

28
O=[N+]([O-])c1ccc(COCC2CC2)cc1
O 5.170 -0.706 -0.895
N 4.311 -1.188 -0.171
O 4.534 -1.804 0.861
C 2.909 -1.014 -0.569
C 2.629 -0.334 -1.742
C 1.298 -0.167 -2.105
C 0.273 -0.678 -1.313
C -1.173 -0.521 -1.721
O -2.028 -0.310 -0.623
C -1.882 0.990 -0.072
C -2.707 1.089 1.167
C -2.119 0.590 2.454
C -2.278 2.067 2.224
C 0.590 -1.359 -0.137
C 1.912 -1.532 0.245
H 3.437 0.057 -2.339
H 1.057 0.372 -3.011
H -1.264 0.294 -2.449
H -1.520 -1.437 -2.199
H -2.192 1.733 -0.817
H -0.830 1.182 0.176
H -3.770 0.952 1.026
H -1.120 0.182 2.411
H -2.779 0.113 3.163
H -1.385 2.644 2.036
H -3.047 2.588 2.772
H -0.210 -1.744 0.479
H 2.179 -2.056 1.149

Bonds of each atom but hydrogen, with their lengths:
O1: N2 1.222
N2: O1 1.222, O3 1.222, C4 1.468
O3: N2 1.222
C4: N2 1.468, C5 1.384, C15 1.387
C5: C4 1.384, C6 1.390, H16 1.078
C6: C5 1.390, C7 1.392, H17 1.081
C7: C6 1.392, C8 1.511, C14 1.395
C8: C7 1.511, O9 1.408, H18 1.097, H19 1.090
O9: C8 1.408, C10 1.419
C10: O9 1.419, C11 1.492, H20 1.097, H21 1.098
C11: C10 1.492, C12 1.500, C13 1.503, H22 1.081
C12: C11 1.500, C13 1.503, H23 1.080, H24 1.080
C13: C11 1.503, C12 1.503, H25 1.080, H26 1.078
C14: C7 1.395, C15 1.387, H27 1.081
C15: C4 1.387, C14 1.387, H28 1.078

Double bond: O1=N2
Aromatic bonds: C4:C5, C4:C15, C5:C6, C6:C7, C7:C14, C14:C15

Angles: O1–N2–O3 125°, O1–N2–C4 118°, O3–N2–C4 118°, N2–C4–C5 119°, N2–C4–C15 119°, C5–C4–C15 122°, C4–C5–C6 118°, C5–C6–C7 121°, C6–C7–C8 121°, C6–C7–C14 119°, C8–C7–C14 120°, C7–C8–O9 113°, C8–O9–C10 112°, O9–C10–C11 109°, C10–C11–C12 118°, C10–C11–C13 118°, C12–C11–C13 60°, C11–C12–C13 60°, C11–C13–C12 60°, C7–C14–C15 121°, C4–C15–C14 118°